## Conformers, computed (gas phase, atoms numbered as in the SMILES, hydrogens last, ±0.4 kJ/mol)

### CC(=O)Nc1nccnc1C(=O)Nc1nc[nH]n1

conformer: shape | ΔE (kJ/mol)
1: C1-C2-N4-C5 1°; C2-N4-C5-N6 -1°; N9-C10-C11-O12 180°; C10-C11-N13-C14 180°; C11-N13-C14-N15 -179°; hydrogen bond N4-H···O12 1.85 Å | 0.0
2: C1-C2-N4-C5 -1°; C2-N4-C5-N6 1°; N9-C10-C11-O12 -178°; C10-C11-N13-C14 -180°; C11-N13-C14-N15 -31°; hydrogen bond N4-H···O12 1.85 Å | 5.9
3: C1-C2-N4-C5 -177°; C2-N4-C5-N6 8°; N9-C10-C11-O12 178°; C10-C11-N13-C14 179°; C11-N13-C14-N15 -179°; hydrogen bond N4-H···O12 1.82 Å | 6.4
4: C1-C2-N4-C5 178°; C2-N4-C5-N6 0°; N9-C10-C11-O12 179°; C10-C11-N13-C14 -180°; C11-N13-C14-N15 1°; hydrogen bond N4-H···O12 1.81 Å | 12.1

### C1CC[C@@H]2CNC[C@@H]2COC1

1: differs in other angles | 0.0
2: differs in other angles | 3.0
3: differs in other angles | 3.1
4: differs in other angles | 6.2
5: differs in other angles | 8.2

### C1CC[C@@H]2CNC[C@H]2COC1

1: differs in other angles | 0.0
2: differs in other angles | 0.1
3: differs in other angles | 3.3
4: differs in other angles | 14.1
5: differs in other angles | 14.4

### CC[C@@H]1N[C@H]1C=O

1: C1-C2-C3-N4 -81°; N4-C5-C6-O7 15° | 0.0
2: C1-C2-C3-N4 157°; N4-C5-C6-O7 15° | 0.6
3: C1-C2-C3-N4 41°; N4-C5-C6-O7 15° | 2.9
4: C1-C2-C3-N4 159°; N4-C5-C6-O7 -156° | 8.4
5: C1-C2-C3-N4 -79°; N4-C5-C6-O7 -156° | 9.1